Reaction enthalpies from bond strengths, computed (isolated molecules, 298.15 K, bond dissociation enthalpies in kcal/mol, from a machine-learned potential, ±0.4 kcal/mol)

CCCC(N)=O + F → CF + CCC(N)=O
Broken: C-C in CCCC(N)=O 89.8, F-H in F 136.3
Formed: C-F in CF 110.3, C-H in CCC(N)=O 101.6
ΔH = 226.1 - 211.9 = 14.2 kcal/mol